## Electron affinities of radicals (calculated, gas phase, 298.15 K, ±0.7 kcal/mol)

| radical | anion | electron affinity (kcal/mol) |
| --- | --- | --- |
| COC(=O)c1nnnc(OC)c1[N]C(=O)Nc1nscc1Br | COC(=O)c1nnnc(OC)c1[N-]C(=O)Nc1nscc1Br | 86.5 |
| COC(=O)c1ncc2nnsc2c1[N]C(=O)Nc1nnsn1 | COC(=O)c1ncc2nnsc2c1[N-]C(=O)Nc1nnsn1 | 87.4 |
| COC(=O)c1nnnc(OC)c1NC(=O)[N]c1nscc1Br | COC(=O)c1nnnc(OC)c1NC(=O)[N-]c1nscc1Br | 87.5 |
| COC(=O)c1nnc(F)c(C(F)(F)[N+](=O)[O-])c1C[N]C=O | COC(=O)c1nnc(F)c(C(F)(F)[N+](=O)[O-])c1C[N-]C=O | 90.5 |
| COC(=O)c1ncc2nnsc2c1NC(=O)[N]c1nnsn1 | COC(=O)c1ncc2nnsc2c1NC(=O)[N-]c1nnsn1 | 94.0 |
| COC(=O)C1=N[N]N=N1 | COC(=O)c1nn[n-]n1 | 105.5 |